Computed reaction enthalpies from bond strengths (isolated molecules, 298.15 K, bond dissociation enthalpies in kJ/mol, machine-learned potential, ±2 kJ/mol):

CC(C)(C)CC(Cl)CO + hydrogen fluoride, F -> CC(C)(C)CC(F)(Cl)CO + hydrogen, [H][H]
Broken: C-H in CC(C)(C)CC(Cl)CO 400, F-H in hydrogen fluoride, F 570
Formed: C-F in CC(C)(C)CC(F)(Cl)CO 458, H-H in hydrogen, [H][H] 435
ΔH = 970 - 893 = 77 kJ/mol

CCS + hydrogen fluoride, F -> CCF + hydrogen sulfide, S
Broken: C-S in CCS 311, F-H in hydrogen fluoride, F 570
Formed: C-F in CCF 473, S-H in hydrogen sulfide, S 380
ΔH = 881 - 853 = 28 kJ/mol

CSCCc1cccc(SC)c1 + hydrogen fluoride, F -> CSCF + CSc1cccc(C)c1
Broken: C-C in CSCCc1cccc(SC)c1 295, F-H in hydrogen fluoride, F 570
Formed: C-F in CSCF 438, C-H in CSc1cccc(C)c1 371
ΔH = 865 - 809 = 56 kJ/mol